**Conformers, computed (isolated molecules, atoms numbered as in the SMILES, hydrogens last, ±0.4 kJ/mol)**

CN[C@](O)(Cc1cc(C#N)[nH]c1C(F)F)S(C)(=O)=O:

conformer: shape | ΔE (kJ/mol)
1: C1-N2-C3-O4 61°; N2-C3-O4-H24 69°; N2-C3-C5-C6 -61°; C3-C5-C6-C7 65°; N11-C12-C13-F14 -11°; hydrogen bond O4-H···O18 2.20 Å | 0.00
2: C1-N2-C3-O4 -41°; N2-C3-O4-H24 79°; N2-C3-C5-C6 60°; C3-C5-C6-C7 -96°; N11-C12-C13-F14 12°; hydrogen bond O4-H···O19 2.15 Å | 4.83
3: C1-N2-C3-O4 -179°; N2-C3-O4-H24 170°; N2-C3-C5-C6 169°; C3-C5-C6-C7 -74°; N11-C12-C13-F14 -6° | 6.87
4: C1-N2-C3-O4 -49°; N2-C3-O4-H24 86°; N2-C3-C5-C6 -55°; C3-C5-C6-C7 -97°; N11-C12-C13-F14 -46°; hydrogen bond O4-H···O19 2.06 Å | 7.51
5: C1-N2-C3-O4 -58°; N2-C3-O4-H24 -56°; N2-C3-C5-C6 -54°; C3-C5-C6-C7 76°; N11-C12-C13-F14 5° | 9.86

CN[C@](O)(F)[P@@](C)c1c(F)nnnc1NNC(F)F:

1: C1-N2-C3-O4 56°; N2-C3-O4-H24 -167°; N2-C3-P6-C7 -54°; C3-P6-C8-C9 -91°; N13-C14-N15-N16 -6° | 0.00
2: C1-N2-C3-O4 -69°; N2-C3-O4-H24 -39°; N2-C3-P6-C7 -174°; C3-P6-C8-C9 131°; N13-C14-N15-N16 -8°; hydrogen bond N15-H···O4 1.83 Å | 4.13
3: C1-N2-C3-O4 -69°; N2-C3-O4-H24 -41°; N2-C3-P6-C7 172°; C3-P6-C8-C9 -69°; N13-C14-N15-N16 0° | 6.97
4: C1-N2-C3-O4 -50°; N2-C3-O4-H24 175°; N2-C3-P6-C7 68°; C3-P6-C8-C9 -79°; N13-C14-N15-N16 145° | 11.21
5: C1-N2-C3-O4 56°; N2-C3-O4-H24 -176°; N2-C3-P6-C7 78°; C3-P6-C8-C9 172°; N13-C14-N15-N16 4° | 11.32

CN[C@](O)(c1cnc(Br)nc1)[C@H]1CN[C@H](COC)C[C@]1(F)Cl:

1: C1-N2-C3-O4 51°; N2-C3-O4-H27 75°; N2-C3-C5-C6 -49°; N2-C3-C12-C13 173°; N14-C15-C16-O17 179°; C3 on C12 equatorial; C16 on C15 equatorial; F21 on C20 axial; Cl22 on C20 equatorial | 0.00
2: C1-N2-C3-O4 51°; N2-C3-O4-H27 74°; N2-C3-C5-C6 -48°; N2-C3-C12-C13 174°; N14-C15-C16-O17 -72°; C3 on C12 equatorial; C16 on C15 equatorial; F21 on C20 axial; Cl22 on C20 equatorial | 6.53
3: C1-N2-C3-O4 169°; N2-C3-O4-H27 62°; N2-C3-C5-C6 -82°; N2-C3-C12-C13 -177°; N14-C15-C16-O17 62°; C3 on C12 equatorial; C16 on C15 equatorial; F21 on C20 axial; Cl22 on C20 equatorial | 9.89
4: C1-N2-C3-O4 44°; N2-C3-O4-H27 -75°; N2-C3-C5-C6 165°; N2-C3-C12-C13 -76°; N14-C15-C16-O17 59°; C3 on C12 equatorial; C16 on C15 equatorial; F21 on C20 axial; Cl22 on C20 equatorial | 10.92
5: C1-N2-C3-O4 51°; N2-C3-O4-H27 73°; N2-C3-C5-C6 -49°; N2-C3-C12-C13 174°; N14-C15-C16-O17 49°; C3 on C12 equatorial; C16 on C15 equatorial; F21 on C20 axial; Cl22 on C20 equatorial | 12.17